Conformers, computed (gas phase, atoms numbered as in the SMILES, hydrogens last, machine-learned potential, ±0.4 kJ/mol)

**COCNS(=O)(=O)CS**

conformer,shape,relative energy (kJ/mol)
1,C1-O2-C3-N4 179°; O2-C3-N4-S5 -72°; C3-N4-S5-O6 -39°; N4-S5-C8-S9 59°; S5-C8-S9-H18 65°,0.00
2,C1-O2-C3-N4 -71°; O2-C3-N4-S5 104°; C3-N4-S5-O6 -145°; N4-S5-C8-S9 -61°; S5-C8-S9-H18 -64°,4.26
3,C1-O2-C3-N4 180°; O2-C3-N4-S5 -75°; C3-N4-S5-O6 -42°; N4-S5-C8-S9 177°; S5-C8-S9-H18 -62°,10.37
4,C1-O2-C3-N4 -179°; O2-C3-N4-S5 103°; C3-N4-S5-O6 31°; N4-S5-C8-S9 67°; S5-C8-S9-H18 -67°,12.34
5,C1-O2-C3-N4 72°; O2-C3-N4-S5 -158°; C3-N4-S5-O6 -7°; N4-S5-C8-S9 -65°; S5-C8-S9-H18 -62°,12.42

**CC[N@@]1C[C@H]1OC(C)=O**

conformer,shape,relative energy (kJ/mol)
1,C1-C2-N3-C4 -155°; C4-C5-O6-C7 -94°; C5-O6-C7-C8 -180°,0.00
2,C1-C2-N3-C4 89°; C4-C5-O6-C7 -95°; C5-O6-C7-C8 -179°,0.85
3,C1-C2-N3-C4 89°; C4-C5-O6-C7 -91°; C5-O6-C7-C8 -178°,0.87
4,C1-C2-N3-C4 89°; C4-C5-O6-C7 -94°; C5-O6-C7-C8 180°,0.95
5,C1-C2-N3-C4 -3°; C4-C5-O6-C7 -94°; C5-O6-C7-C8 -177°,13.54

**C=C(/C=C\C#N)c1ccco1**

conformer,shape,relative energy (kJ/mol)
1,C1-C2-C3-C4 38°; C1-C2-C7-C8 -172°,0.00
2,C1-C2-C3-C4 34°; C1-C2-C7-C8 18°,4.64
3,C1-C2-C3-C4 -159°; C1-C2-C7-C8 47°,4.86
4,C1-C2-C3-C4 35°; C1-C2-C7-C8 -3°,5.26
5,C1-C2-C3-C4 180°; C1-C2-C7-C8 0°,23.04